Tautomers (calculated, gas phase, 298.15 K, machine-learned potential, ±0.02 eV)

{"tautomer_a": "CC(C)c1nc(F)c[nH]1", "tautomer_b": "CC(C)=C1NC=C(F)N1", "delta_h_a_to_b_ev": 1.350, "delta_g_a_to_b_ev": 1.292, "b_at_equilibrium": "<1"}
{"tautomer_a": "CC(C)c1nc(F)c[nH]1", "tautomer_b": "CC(C)c1ncc(F)[nH]1", "delta_h_a_to_b_ev": 0.220, "delta_g_a_to_b_ev": 0.215, "b_at_equilibrium": "<1"}
{"tautomer_a": "C#Cc1c[nH]c(C#N)n1", "tautomer_b": "C#Cc1cnc(C#N)[nH]1", "delta_h_a_to_b_ev": -0.035, "delta_g_a_to_b_ev": -0.037, "b_at_equilibrium": 81}
{"tautomer_a": "CC(=O)NC(CCCl)C[N+](=O)[O-]", "tautomer_b": "C=C(O)NC(CCCl)C[N+](=O)[O-]", "delta_h_a_to_b_ev": 1.079, "delta_g_a_to_b_ev": 1.124, "b_at_equilibrium": "<1"}
{"tautomer_a": "CC(=O)NC(CCCl)C[N+](=O)[O-]", "tautomer_b": "C=C(O)NC(C=[N+]([O-])O)CCCl", "delta_h_a_to_b_ev": 1.598, "delta_g_a_to_b_ev": 1.624, "b_at_equilibrium": "<1"}
{"tautomer_a": "CC(=O)NC(CCCl)C[N+](=O)[O-]", "tautomer_b": "CC(O)=NC(CCCl)C[N+](=O)[O-]", "delta_h_a_to_b_ev": 0.563, "delta_g_a_to_b_ev": 0.578, "b_at_equilibrium": "<1"}
{"tautomer_a": "CC(=O)NC(CCCl)C[N+](=O)[O-]", "tautomer_b": "CC(O)=NC(C=[N+]([O-])O)CCCl", "delta_h_a_to_b_ev": 0.909, "delta_g_a_to_b_ev": 0.956, "b_at_equilibrium": "<1"}
{"tautomer_a": "Nc1cc(-c2ccc([N+](=O)[O-])cc2)n[nH]1", "tautomer_b": "N=C1CC(c2ccc([N+](=O)[O-])cc2)=NN1", "delta_h_a_to_b_ev": 0.534, "delta_g_a_to_b_ev": 0.525, "b_at_equilibrium": "<1"}
{"tautomer_a": "Nc1cc(-c2ccc([N+](=O)[O-])cc2)n[nH]1", "tautomer_b": "NC1=NN=C(c2ccc([N+](=O)[O-])cc2)C1", "delta_h_a_to_b_ev": 0.528, "delta_g_a_to_b_ev": 0.540, "b_at_equilibrium": "<1"}
{"tautomer_a": "Nc1cc(-c2ccc([N+](=O)[O-])cc2)n[nH]1", "tautomer_b": "Nc1cc(-c2ccc([N+](=O)[O-])cc2)[nH]n1", "delta_h_a_to_b_ev": -0.022, "delta_g_a_to_b_ev": -0.011, "b_at_equilibrium": 60}
{"tautomer_a": "Nc1cc(-c2ccc([N+](=O)[O-])cc2)n[nH]1", "tautomer_b": "N=c1cc(-c2ccc([N+](=O)[O-])cc2)[nH][nH]1", "delta_h_a_to_b_ev": 0.899, "delta_g_a_to_b_ev": 0.928, "b_at_equilibrium": "<1"}
{"tautomer_a": "CC(=O)NCC(O)CC#N", "tautomer_b": "CC(O)=NCC(O)CC#N", "delta_h_a_to_b_ev": 0.647, "delta_g_a_to_b_ev": 0.648, "b_at_equilibrium": "<1"}
{"tautomer_a": "CC(=O)NCC(O)CC#N", "tautomer_b": "C=C(O)NCC(O)CC#N", "delta_h_a_to_b_ev": 1.188, "delta_g_a_to_b_ev": 1.195, "b_at_equilibrium": "<1"}
{"tautomer_a": "NC(=O)c1cc2ccccc2o1", "tautomer_b": "N=C(O)c1cc2ccccc2o1", "delta_h_a_to_b_ev": 0.507, "delta_g_a_to_b_ev": 0.534, "b_at_equilibrium": "<1"}